Isomers (computed, isolated molecules, 298.15 K)

C11H14O2 (±1 kJ/mol)

isomer: ΔH relative to the lowest isomer listed (kJ/mol)
- OCC/C=C\OCc1ccccc1: 7.7
- OCC/C=C/OCc1ccccc1: 0.0

C14H26F2NO2PS (±1.3 kJ/mol)

- CP(C)[C@H]1CCCC[C@]1(S)CO[C@H]1N[C@H](C(F)F)CCO1: 9.6
- CP(C)[C@H]1CCCC[C@]1(S)CO[C@@H]1N[C@@H](C(F)F)CCO1: 9.4
- CP(C)[C@H]1CCCC[C@@]1(S)CO[C@H]1N[C@@H](C(F)F)CCO1: 0.0

C14H26F3N5O2 (±4 kJ/mol)

- CO[C@]1(/N=N/[C@@H]2C[C@H](C(F)(F)F)NCN2)NC[C@H](C(C)(C)C)CO1: 135.5
- C[C@H](CNC(=O)C1NCCCCN1)[C@]1(C(F)(F)F)NCOC[C@@H]1N: 0.0